Deprotonation enthalpies, calculated (gas phase, 298.15 K, ±1.7 kJ/mol):

C#CC (propyne)

ion formed	atom	deprotonation enthalpy (kJ/mol)
[C-]#CC	C	1605.2

C#CC#C (ethynylacetylene)

ion formed	atom	deprotonation enthalpy (kJ/mol)
[C-]#CC#C	C	1524.4

C#CC#CC (propynylacetylene)

ion formed	atom	deprotonation enthalpy (kJ/mol)
[C-]#CC#CC	C	1544.5

C#CC(=O)O (carboxyacetylene)

ion formed	atom	deprotonation enthalpy (kJ/mol)
C#CC(=O)[O-]	O	1401.5
[C-]#CC(=O)O	C	1492.7

C#CC(C)(C)C (tert-butylacetylene)

ion formed	atom	deprotonation enthalpy (kJ/mol)
[C-]#CC(C)(C)C	C	1590.0

C#CC(F)(F)F (trifluoromethylacetylene)

ion formed	atom	deprotonation enthalpy (kJ/mol)
[C-]#CC(F)(F)F	C	1490.4

C#CC(F)F (difluoromethylacetylene)

ion formed	atom	deprotonation enthalpy (kJ/mol)
[C-]#CC(F)F	C	1517.0

C#CC(N)=O (carbamoylacetylene)

ion formed	atom	deprotonation enthalpy (kJ/mol)
C#CC([NH-])=O	N	1478.3
[C-]#CC(N)=O	C	1518.0